Computed vibrations (gas phase, harmonic)

CC(=O)N[C@@H]1CCC[C@H](C(F)(F)F)O1, C8H12F3NO2:

Vibrational wavenumbers, cm⁻¹: 29, 43, 50, 64, 100, 117, 159, 220, 258, 297, 307, 325, 354, 422, 461, 477, 511, 528, 535, 574, 604, 618, 660, 711, 843, 869, 885, 939, 948, 956, 1001, 1014, 1059, 1068, 1106, 1140, 1156, 1172, 1204, 1205, 1222, 1245, 1268, 1298, 1313, 1340, 1344, 1378, 1384, 1401, 1409, 1414, 1452, 1479, 1482, 1492, 1497, 1506, 1546, 1773, 3002, 3030, 3035, 3054, 3057, 3058, 3097, 3102, 3116, 3136, 3161, 3633
Zero-point energy: 5.623 eV
Entropy at 298.15 K (vibrations below 60 cm^-1 counted as 60): 492.7 J/(mol K)
Rotational constants (GHz): 1.065, 0.409, 0.335

CO[C@@H]1CC[C@@H](NC(C)=O)[C@@H]2C[C@H](O)N(CN)[C@H]21, C12H23N3O3:

Vibrational wavenumbers, cm⁻¹: 41, 48, 54, 63, 70, 75, 81, 139, 158, 168, 177, 214, 235, 266, 279, 292, 296, 327, 340, 382, 401, 410, 421, 434, 462, 484, 500, 518, 565, 602, 642, 656, 664, 743, 808, 849, 864, 886, 901, 920, 945, 964, 983, 996, 1007, 1019, 1030, 1059, 1081, 1095, 1110, 1116, 1129, 1134, 1157, 1164, 1174, 1182, 1188, 1200, 1221, 1233, 1250, 1267, 1274, 1299, 1302, 1312, 1327, 1346, 1349, 1357, 1364, 1377, 1384, 1397, 1405, 1406, 1418, 1426, 1429, 1439, 1480, 1482, 1494, 1495, 1496, 1501, 1502, 1506, 1519, 1556, 1672, 1741, 2922, 2991, 3005, 3028, 3030, 3038, 3048, 3049, 3054, 3056, 3066, 3082, 3090, 3105, 3117, 3122, 3137, 3140, 3147, 3514, 3599, 3666, 3834
Zero-point energy: 9.859 eV
Entropy at 298.15 K (vibrations below 60 cm^-1 counted as 60): 589.8 J/(mol K)
Rotational constants (GHz): 0.620, 0.296, 0.221

C#C[C@@H]1CCCCc2ccccc21, C13H14:

Vibrational wavenumbers, cm⁻¹: 78, 96, 128, 150, 231, 258, 307, 324, 351, 382, 400, 452, 489, 549, 570, 605, 641, 646, 662, 718, 760, 772, 804, 829, 864, 881, 892, 944, 960, 966, 997, 1003, 1052, 1078, 1098, 1126, 1134, 1169, 1177, 1199, 1227, 1237, 1270, 1282, 1306, 1320, 1338, 1374, 1380, 1382, 1398, 1411, 1483, 1485, 1489, 1495, 1500, 1531, 1628, 1652, 2166, 3023, 3028, 3031, 3036, 3044, 3069, 3074, 3083, 3085, 3169, 3172, 3190, 3206, 3462
Zero-point energy: 6.309 eV
Entropy at 298.15 K (vibrations below 60 cm^-1 counted as 60): 425.4 J/(mol K)
Rotational constants (GHz): 1.264, 0.688, 0.577

O=C(O)CC(=O)CCC(=O)C1CCC1, C10H14O4:

Vibrational wavenumbers, cm⁻¹: 21, 25, 32, 66, 81, 109, 120, 142, 199, 252, 278, 315, 339, 397, 412, 448, 537, 570, 589, 640, 676, 719, 749, 785, 830, 847, 870, 888, 894, 928, 943, 961, 974, 994, 1003, 1037, 1052, 1100, 1122, 1156, 1183, 1212, 1224, 1238, 1254, 1258, 1265, 1280, 1282, 1283, 1348, 1362, 1405, 1419, 1427, 1449, 1462, 1466, 1486, 1493, 1518, 1747, 1758, 1839, 3045, 3047, 3056, 3064, 3068, 3073, 3081, 3096, 3114, 3116, 3125, 3134, 3146, 3488
Zero-point energy: 6.287 eV
Entropy at 298.15 K (vibrations below 60 cm^-1 counted as 60): 504.6 J/(mol K)
Rotational constants (GHz): 1.439, 0.310, 0.292

N=C(CCO)CCO, C5H11NO2:

Vibrational wavenumbers, cm⁻¹: 51, 67, 124, 188, 213, 264, 342, 367, 419, 456, 569, 594, 610, 767, 851, 879, 934, 951, 990, 1034, 1083, 1090, 1110, 1120, 1201, 1215, 1234, 1260, 1330, 1351, 1388, 1404, 1419, 1440, 1457, 1463, 1483, 1510, 1518, 1690, 3012, 3018, 3023, 3047, 3064, 3100, 3106, 3117, 3454, 3744, 3817
Zero-point energy: 4.522 eV
Entropy at 298.15 K (vibrations below 60 cm^-1 counted as 60): 391.0 J/(mol K)
Rotational constants (GHz): 4.264, 1.032, 0.987

O=C(O[C@@H]1CCc2ccnnc2C1)[C@@H]1CCCCN1, C14H19N3O2:

Vibrational wavenumbers, cm⁻¹: 18, 26, 42, 67, 100, 126, 144, 196, 245, 249, 266, 289, 316, 332, 360, 398, 409, 446, 456, 469, 492, 528, 539, 543, 609, 649, 716, 745, 761, 784, 798, 834, 838, 863, 865, 871, 874, 899, 946, 958, 962, 969, 983, 992, 1021, 1063, 1070, 1080, 1086, 1103, 1107, 1131, 1146, 1167, 1171, 1175, 1197, 1222, 1232, 1248, 1249, 1258, 1279, 1288, 1302, 1332, 1335, 1354, 1365, 1369, 1379, 1384, 1389, 1394, 1406, 1415, 1422, 1464, 1475, 1478, 1484, 1488, 1493, 1498, 1500, 1511, 1598, 1628, 1786, 2888, 2932, 3021, 3039, 3040, 3041, 3047, 3052, 3083, 3086, 3089, 3093, 3099, 3111, 3115, 3123, 3178, 3198, 3546
Zero-point energy: 8.821 eV
Entropy at 298.15 K (vibrations below 60 cm^-1 counted as 60): 533.1 J/(mol K)
Rotational constants (GHz): 0.688, 0.218, 0.188